Conformers, computed (isolated molecules, atoms numbered as in the SMILES, hydrogens last, machine-learned potential, ±0.1 kcal/mol)

C1CN[C@@H]2SCCC[C@H]2OC1

| conformer | shape | energy above the lowest (kcal/mol) |
| --- | --- | --- |
| 1 | N3 on C4 equatorial; O10 on C9 equatorial | 0.00 |
| 2 | N3 on C4 equatorial; O10 on C9 equatorial | 1.23 |
| 3 | differs in other angles | 4.06 |
| 4 | differs in other angles | 6.79 |

N#C[C@@](N)(O)COC(F)(F)F

| conformer | shape | energy above the lowest (kcal/mol) |
| --- | --- | --- |
| 1 | C2-C3-N4-H12 -168°; C2-C3-O5-H14 -74°; C2-C3-C6-O7 64°; C3-C6-O7-C8 -177°; C6-O7-C8-F9 61° | 0.00 |
| 2 | C2-C3-N4-H12 -39°; C2-C3-O5-H14 -83°; C2-C3-C6-O7 169°; C3-C6-O7-C8 175°; C6-O7-C8-F9 58° | 0.35 |
| 3 | C2-C3-N4-H12 57°; C2-C3-O5-H14 -64°; C2-C3-C6-O7 173°; C3-C6-O7-C8 176°; C6-O7-C8-F9 -61° | 0.68 |
| 4 | C2-C3-N4-H12 -37°; C2-C3-O5-H14 -86°; C2-C3-C6-O7 163°; C3-C6-O7-C8 84°; C6-O7-C8-F9 151° | 1.91 |
| 5 | C2-C3-N4-H12 -63°; C2-C3-O5-H14 -168°; C2-C3-C6-O7 -55°; C3-C6-O7-C8 -176°; C6-O7-C8-F9 -180° | 2.24 |

16
N#C[C@@](N)(O)COC(F)(F)F conformer 1, 0.00 kcal/mol
N -0.856 -2.331 1.780
C -0.365 -1.319 1.514
C 0.289 -0.025 1.176
N -0.581 1.030 1.630
O 1.535 0.085 1.803
C 0.626 -0.002 -0.312
O -0.617 -0.063 -1.009
C -0.517 -0.112 -2.347
F 0.141 -1.193 -2.768
F -1.734 -0.136 -2.849
F 0.129 0.950 -2.841
H -0.277 1.915 1.245
H -1.537 0.867 1.342
H 1.364 0.255 2.734
H 1.256 -0.851 -0.571
H 1.143 0.932 -0.529

16
N#C[C@@](N)(O)COC(F)(F)F conformer 2, 0.35 kcal/mol
N 1.734 2.731 1.292
C 0.899 2.013 0.941
C -0.153 1.066 0.481
N -0.882 0.613 1.641
O -1.031 1.690 -0.411
C 0.554 -0.031 -0.315
O -0.420 -1.053 -0.526
C -0.019 -2.065 -1.312
F 1.069 -2.676 -0.830
F 0.281 -1.662 -2.547
F -0.998 -2.944 -1.380
H -0.275 0.451 2.432
H -1.374 -0.243 1.417
H -1.672 2.166 0.127
H 0.896 0.372 -1.267
H 1.392 -0.428 0.256

16
N#C[C@@](N)(O)COC(F)(F)F conformer 3, 0.68 kcal/mol
N -1.029 -0.314 -3.316
C -0.578 -0.448 -2.260
C 0.049 -0.630 -0.925
N -0.572 -1.755 -0.295
O 1.454 -0.694 -1.076
C -0.220 0.627 -0.108
O 0.248 0.344 1.211
C 0.167 1.370 2.071
F 0.894 2.419 1.679
F -1.087 1.807 2.223
F 0.615 0.961 3.241
H -0.493 -2.594 -0.852
H -0.166 -1.906 0.618
H 1.674 -1.478 -1.586
H -1.288 0.829 -0.090
H 0.331 1.462 -0.535

16
N#C[C@@](N)(O)COC(F)(F)F conformer 4, 1.91 kcal/mol
N -0.871 -3.393 0.187
C -0.781 -2.241 0.168
C -0.621 -0.762 0.122
N -1.606 -0.233 -0.788
O -0.804 -0.205 1.393
C 0.840 -0.484 -0.260
O 1.020 0.855 -0.712
C 1.207 1.848 0.184
F 1.943 2.782 -0.398
F 1.827 1.446 1.287
F 0.057 2.417 0.545
H -1.751 -0.838 -1.584
H -1.315 0.680 -1.115
H -1.751 -0.067 1.497
H 1.487 -0.703 0.584
H 1.118 -1.101 -1.110

CC(C)Oc1ccccn1

| conformer | shape | energy above the lowest (kcal/mol) |
| --- | --- | --- |
| 1 | C1-C2-O4-C5 80°; C2-O4-C5-C6 -179° | 0.00 |
| 2 | C1-C2-O4-C5 -65°; C2-O4-C5-C6 -179° | 3.24 |

N#Cc1ccc(C/N=C/[SiH3])cc1

| conformer | shape | energy above the lowest (kcal/mol) |
| --- | --- | --- |
| 1 | C5-C6-C7-N8 -43°; C6-C7-N8-C9 -126° | 0.00 |
| 2 | C5-C6-C7-N8 148°; C6-C7-N8-C9 -129° | 0.02 |
| 3 | C5-C6-C7-N8 -132°; C6-C7-N8-C9 122° | 0.05 |

N[C@H]1CC[C@H](c2ccc(F)cc2)CC1

| conformer | shape | energy above the lowest (kcal/mol) |
| --- | --- | --- |
| 1 | H15-N1-C2-C3 61°; C4-C5-C6-C7 118°; N1 on C2 equatorial; C6 on C5 equatorial | 0.00 |
| 2 | H15-N1-C2-C3 55°; C4-C5-C6-C7 117°; N1 on C2 equatorial; C6 on C5 equatorial | 0.32 |
| 3 | H15-N1-C2-C3 178°; C4-C5-C6-C7 51°; N1 on C2 axial; C6 on C5 axial | 3.16 |
| 4 | H15-N1-C2-C3 -67°; C4-C5-C6-C7 5°; N1 on C2 axial; C6 on C5 axial | 4.19 |
| 5 | H15-N1-C2-C3 -67°; C4-C5-C6-C7 53°; N1 on C2 axial; C6 on C5 axial | 4.21 |

CN(C)[C@@]1(C[C@@H](O)Br)CO[C@@](N)(S)S1

| conformer | shape | energy above the lowest (kcal/mol) |
| --- | --- | --- |
| 1 | C1-N2-C4-C5 -169°; N2-C4-C5-C6 51°; C4-C5-C6-O7 -50°; C5-C6-O7-H24 37°; O10-C11-N12-H27 -61°; hydrogen bond O7-H···N2 1.83 Å | 0.00 |
| 2 | C1-N2-C4-C5 60°; N2-C4-C5-C6 45°; C4-C5-C6-O7 70°; C5-C6-O7-H24 -175°; O10-C11-N12-H27 176° | 0.53 |
| 3 | C1-N2-C4-C5 -175°; N2-C4-C5-C6 51°; C4-C5-C6-O7 67°; C5-C6-O7-H24 -174°; O10-C11-N12-H27 69° | 1.10 |
| 4 | C1-N2-C4-C5 -174°; N2-C4-C5-C6 51°; C4-C5-C6-O7 68°; C5-C6-O7-H24 -173°; O10-C11-N12-H27 -63° | 1.71 |